Enthalpies of isomers (calculated, isolated molecules, 298.15 K, ±3 kJ/mol):

**C10H8BrClO2**

isomer                        ΔH relative to the lowest isomer listed (kJ/mol)
O=C(/C=C(\O)c1ccc(Cl)cc1)CBr  0.0
O=C(CBr)C(=O)Cc1ccc(Cl)cc1    33.0

**C12H16N4O3S**

isomer                                      ΔH relative to the lowest isomer listed (kJ/mol)
N#Cn1cc(O)c(NC(=O)N[C@@H]2CCSC2)c1CCO       0.0
CCc1cc2c(c(NOC)c1S(=O)(=O)NC#N)[C@@H](N)C2  346.9